**Calculated electron affinities of radicals (gas phase, 298.15 K, ±0.6 kcal/mol)**

radical,anion,electron affinity (kcal/mol)
[CH2]C(=O)NC1CCC(=O)C(C(N)=O)C1,[CH2-]C(=O)NC1CCC(=O)C(C(N)=O)C1,53.4
CC(=O)[N]C1CCC(=O)C(C(N)=O)C1,CC(=O)[N-]C1CCC(=O)C(C(N)=O)C1,80.8
CC(=O)NC1C[CH]C(=O)C(C(N)=O)C1,CC(=O)NC1C[CH-]C(=O)C(C(N)=O)C1,62.1
CC(=O)NC1CCC(=O)[C](C(N)=O)C1,CC(=O)NC1CCC(=O)[C-](C(N)=O)C1,65.2
CC(=O)NC1CCC(=O)C(C([NH])=O)C1,CC(=O)NC1CCC(=O)C(C([NH-])=O)C1,82.0
[C]#CCC(=O)c1cccc(SC)c1,[C-]#CCC(=O)c1cccc(SC)c1,81.2
C#C[CH]C(=O)c1cccc(SC)c1,C#C[CH-]C(=O)c1cccc(SC)c1,55.7